Calculated enthalpies of isomers of C8H10O2 (isolated molecules, 298.15 K, ±1.9 kJ/mol):

isomer: ΔH relative to the lowest isomer listed (kJ/mol)
- C=C/C=C/[C@@H](C=O)OC=C: 56
- C#C[C@@H]1CC[C@H](OC)C1=O: 53
- C#C[C@@]1(C=O)CCCCO1: 47
- O=C(O)CC#CC1CCC1: 0